Acidities, calculated (gas phase, 298.15 K, from a machine-learned potential, ±0.6 kcal/mol)

CC(CS)OC(=O)COC(F)(F)F

ion formed,atom,deprotonation enthalpy (kcal/mol)
CC(C[S-])OC(=O)COC(F)(F)F,S,343.5
CC(CS)OC(=O)[CH-]OC(F)(F)F,C,353.4

CC(CS)OC(=O)Cc1ccccc1

ion formed,atom,deprotonation enthalpy (kcal/mol)
CC(C[S-])OC(=O)Cc1ccccc1,S,348.1
CC(CS)OC(=O)[CH-]c1ccccc1,C,349.5

CC(C[Si](C)(C)C)OC(=O)CCc1ccccc1

ion formed,atom,deprotonation enthalpy (kcal/mol)
CC(C[Si](C)(C)C)OC(=O)[CH-]Cc1ccccc1,C,363.8

CC(C[Si](C)(C)C)OC(=O)COC(F)(F)F

ion formed,atom,deprotonation enthalpy (kcal/mol)
CC(C[Si](C)(C)C)OC(=O)[CH-]OC(F)(F)F,C,354.5

CC(Cc1ccc(C#N)cc1)OC(=O)CC(N)=O

ion formed,atom,deprotonation enthalpy (kcal/mol)
CC(Cc1ccc(C#N)cc1)OC(=O)[CH-]C(N)=O,C,336.5
CC(Cc1ccc(C#N)cc1)OC(=O)CC([NH-])=O,N,347.9

CC(Cc1ccc(C#N)cc1)OC(=O)CCCO

ion formed,atom,deprotonation enthalpy (kcal/mol)
CC(Cc1ccc(C#N)cc1)OC(=O)[CH-]CCO,C,351.2